Enthalpies of isomers of C8H9NO2SSi, computed (isolated molecules, 298.15 K, from a machine-learned potential, ±0.6 kcal/mol)

isomer,enthalpy above the lowest of these (kcal/mol)
O=[N+]([O-])c1ccc(CC([SiH3])=S)cc1,93.5
O=C1NC(=O)[C@H](c2cccs2)[C@H]1[SiH3],0.0